**Isomers (computed, isolated molecules, 298.15 K)**

**C8H15NO3S (±0.2 kcal/mol)**

| isomer | ΔH relative to the lowest isomer listed (kcal/mol) |
| --- | --- |
| C=CCC/C(=N/CS(C)(=O)=O)OC | 3.9 |
| C=CCC/C(=N\CS(C)(=O)=O)OC | 0.0 |

**C8H8N2 (±0.2 kcal/mol)**

| isomer | ΔH relative to the lowest isomer listed (kcal/mol) |
| --- | --- |
| N#CC/C=C\[C@@H]1C[C@H]1C#N | 1.1 |
| N#CC/C=C\[C@@H]1C[C@@H]1C#N | 0.9 |
| N#CC/C=C/[C@@H]1C[C@@H]1C#N | 0.3 |
| N#CC/C=C/[C@@H]1C[C@H]1C#N | 0.0 |

**C9H18N4S (±0.6 kcal/mol)**

| isomer | ΔH relative to the lowest isomer listed (kcal/mol) |
| --- | --- |
| CCc1nnn(CN)c1[C@@H](C)[C@H](C)S | 3.6 |
| CC(C)(C)N1C[C@@H](S)[C@@](N)(NC#N)C1 | 0.0 |

**C7H10O3S (±0.2 kcal/mol)**

| isomer | ΔH relative to the lowest isomer listed (kcal/mol) |
| --- | --- |
| C[S@@](=O)[C@H](C=O)/C=C\[C@@H]1CO1 | 1.4 |
| C[S@@](=O)[C@H](C=O)/C=C/[C@H]1CO1 | 1.0 |
| C[S@@](=O)[C@@H](C=O)/C=C\[C@@H]1CO1 | 0.7 |
| C[S@@](=O)[C@@H](C=O)/C=C/[C@H]1CO1 | 0.0 |